# Computed tautomeric equilibria (isolated molecules, 298.15 K, ±0.6 kcal/mol)

| tautomer A | tautomer B | ΔH (A to B) (kcal/mol) | ΔG (A to B) (kcal/mol) | B at equilibrium (%) |
| --- | --- | --- | --- | --- |
| C=C(O)OC=C(O)N(C)CBr | CC(=O)OCC(=O)N(C)CBr | -45.7 | -46.5 | >99 |
| CC(=O)OC=C(O)N(C)CBr | CC(=O)OCC(=O)N(C)CBr | -20.2 | -20.2 | >99 |
| C=C(O)OCC(=O)N(C)CBr | CC(=O)OCC(=O)N(C)CBr | -26.6 | -27.6 | >99 |
| C=C(O)OCC(=O)N(C)CC#N | CC(=O)OCC(=O)N(C)CC#N | -27.4 | -27.8 | >99 |
| C=C(O)OC=C(O)N(C)CC#N | CC(=O)OCC(=O)N(C)CC#N | -48.3 | -49.4 | >99 |
| CC(=O)OC=C(O)N(C)CC#N | CC(=O)OCC(=O)N(C)CC#N | -21.3 | -21.5 | >99 |
| C=C(O)OC=C(O)N(C)CC(=O)O | CC(=O)OCC(=O)N(C)CC(=O)O | -50.1 | -50.7 | >99 |
| CC(=O)OCC(=O)N(C)C=C(O)O | CC(=O)OCC(=O)N(C)CC(=O)O | -19.8 | -20.4 | >99 |
| C=C(O)OCC(=O)N(C)C=C(O)O | CC(=O)OCC(=O)N(C)CC(=O)O | -46.0 | -47.5 | >99 |
| C=C(O)OC=C(O)N(C)C=C(O)O | CC(=O)OCC(=O)N(C)CC(=O)O | -70.2 | -70.4 | >99 |
| CC(=O)OC=C(O)N(C)CC(C)(C)C | CC(=O)OCC(=O)N(C)CC(C)(C)C | -24.5 | -24.2 | >99 |
| C=C(O)OCC(=O)N(C)CC(C)(C)C | CC(=O)OCC(=O)N(C)CC(C)(C)C | -25.2 | -26.3 | >99 |
| C=C(O)OC=C(O)N(C)CC(C)(C)C | CC(=O)OCC(=O)N(C)CC(C)(C)C | -50.4 | -50.6 | >99 |
| CC(=O)OC=C(O)N(C)CC(C)C | CC(=O)OCC(=O)N(C)CC(C)C | -24.2 | -23.8 | >99 |
| C=C(O)OC=C(O)N(C)CC(C)C | CC(=O)OCC(=O)N(C)CC(C)C | -51.2 | -51.7 | >99 |
| C=C(O)OCC(=O)N(C)CC(C)C | CC(=O)OCC(=O)N(C)CC(C)C | -26.0 | -26.7 | >99 |
| C=C(O)OC=C(O)N(C)CC1CC1 | CC(=O)OCC(=O)N(C)CC1CC1 | -48.2 | -48.9 | >99 |
| CC(=O)OC=C(O)N(C)CC1CC1 | CC(=O)OCC(=O)N(C)CC1CC1 | -23.1 | -23.0 | >99 |
| C=C(O)OCC(=O)N(C)CC1CC1 | CC(=O)OCC(=O)N(C)CC1CC1 | -25.1 | -25.9 | >99 |
| C=C(O)OC=C(O)N(C)C=CO | CC(=O)OCC(=O)N(C)CC=O | -53.4 | -54.6 | >99 |
| C=C(O)OCC(=O)N(C)C=CO | CC(=O)OCC(=O)N(C)CC=O | -29.4 | -31.4 | >99 |
| CC(=O)OC=C(O)N(C)C=CO | CC(=O)OCC(=O)N(C)CC=O | -30.9 | -30.9 | >99 |
| CC(=O)OCC(=O)N(C)C=CO | CC(=O)OCC(=O)N(C)CC=O | -7.5 | -8.2 | >99 |
| CC(=O)OC=C(O)N(C)CCN | CC(=O)OCC(=O)N(C)CCN | -24.1 | -24.2 | >99 |
| C=C(O)OCC(=O)N(C)CCN | CC(=O)OCC(=O)N(C)CCN | -26.6 | -27.1 | >99 |
| C=C(O)OC=C(O)N(C)CCN | CC(=O)OCC(=O)N(C)CCN | -51.9 | -52.4 | >99 |
| C=C(O)OC=C(O)N(C)CN | CC(=O)OCC(=O)N(C)CN | -49.4 | -50.2 | >99 |
| C=C(O)OCC(=O)N(C)CN | CC(=O)OCC(=O)N(C)CN | -25.8 | -26.5 | >99 |
| CC(=O)OC=C(O)N(C)CN | CC(=O)OCC(=O)N(C)CN | -23.7 | -24.3 | >99 |
| C=C(O)OCC(=O)N(C)COC(C)=O | CC(=O)OCC(=O)N(C)COC(C)=O | -26.5 | -26.9 | >99 |
| C=C(O)OC=C(O)N(C)COC(C)=O | CC(=O)OCC(=O)N(C)COC(C)=O | -47.9 | -47.6 | >99 |
| C=C(O)OCN(C)C(O)=COC(C)=O | CC(=O)OCC(=O)N(C)COC(C)=O | -50.0 | -50.0 | >99 |
| C=C(O)OCN(C)C(=O)COC(C)=O | CC(=O)OCC(=O)N(C)COC(C)=O | -26.9 | -27.6 | >99 |
| C=C(O)OCC(=O)N(C)CS | CC(=O)OCC(=O)N(C)CS | -26.4 | -26.9 | >99 |
| C=C(O)OC=C(O)N(C)CS | CC(=O)OCC(=O)N(C)CS | -48.6 | -49.6 | >99 |
| CC(=O)OC=C(O)N(C)CS | CC(=O)OCC(=O)N(C)CS | -22.1 | -21.9 | >99 |
| CC(=O)OC=C(O)N(C)C=[N+]([O-])O | CC(=O)OCC(=O)N(C)C[N+](=O)[O-] | -35.8 | -35.3 | >99 |
| C=C(O)OCC(=O)N(C)C[N+](=O)[O-] | CC(=O)OCC(=O)N(C)C[N+](=O)[O-] | -26.9 | -28.0 | >99 |
| CC(=O)OCC(=O)N(C)C=[N+]([O-])O | CC(=O)OCC(=O)N(C)C[N+](=O)[O-] | -13.7 | -13.3 | >99 |
| CC(=O)OC=C(O)N(C)C[N+](=O)[O-] | CC(=O)OCC(=O)N(C)C[N+](=O)[O-] | -21.5 | -21.4 | >99 |